## Calculated reaction enthalpies from bond strengths (isolated molecules, 298.15 K, bond dissociation enthalpies in kcal/mol, ±0.5 kcal/mol)

CC(C)C1C2C=CC21 + hydrogen chloride, Cl -> CC(C)(Cl)C1C2C=CC21 + hydrogen, [H][H]: ΔH 12.0 kcal/mol
  broken: C-H in CC(C)C1C2C=CC21 95.1, Cl-H in hydrogen chloride, Cl 103.0
  formed: C-Cl in CC(C)(Cl)C1C2C=CC21 82.0, H-H in hydrogen, [H][H] 104.1

CCC1C2C=CC21 + hydrogen, [H][H] -> ethane, CC + C1=CC2CC12: ΔH -7.1 kcal/mol
  broken: C-C in CCC1C2C=CC21 96.1, H-H in hydrogen, [H][H] 104.1
  formed: C-H in ethane, CC 101.0, C-H in C1=CC2CC12 106.3